## Isomers of C5H7NO4S (calculated, isolated molecules, 298.15 K, ±0.2 kcal/mol)

isomer	enthalpy above the lowest of these (kcal/mol)
CS[C@H]1C(=O)OC[C@@H]1[N+](=O)[O-]	0.0
CS[C@H]1C(=O)OC[C@H]1[N+](=O)[O-]	2.2